# Computed electron affinities of radicals (gas phase, 298.15 K, machine-learned potential, ±0.5 kcal/mol)

radical,anion,electron affinity (kcal/mol)
Cc1coc([O])n1,Cc1coc([O-])n1,55.3
[CH2]S(=O)(=O)c1nc(C)co1,[CH2-]S(=O)(=O)c1nc(C)co1,61.1